**Calculated isomers (isolated molecules, 298.15 K)**

C13H15NO3 (±0.012 eV)

| isomer | relative enthalpy (eV) |
| --- | --- |
| C=C[C@@H](OC/C=C\Oc1ccccc1)C(N)=O | 0.000 |
| C=C[C@@H](OC/C=C/Oc1ccccc1)C(N)=O | 0.065 |

C10H20N2 (±0.01 eV)

| isomer | relative enthalpy (eV) |
| --- | --- |
| CC[C@@]12CC[C@H](N)[C@@H]1CCCN2 | 0.000 |
| CC[C@@]12CC[C@@H](N)[C@@H]1CCCN2 | 0.004 |
| CC[C@@]12CC[C@H](N)[C@H]1CCCN2 | 0.072 |
| CC[C@@]12CC[C@@H](N)[C@H]1CCCN2 | 0.127 |

C13H16O (±0.03 eV)

| isomer | relative enthalpy (eV) |
| --- | --- |
| C=Cc1cccc(C(=O)CC(C)C)c1 | 0.000 |
| CO[C@@H]1CCC=C1Cc1ccccc1 | 0.527 |

C5H7FO2 (±0.008 eV)

| isomer | relative enthalpy (eV) |
| --- | --- |
| C=CO[C@@H](F)/C=C\O | 0.000 |
| C=CO[C@@H](F)/C=C/O | 0.056 |

C8H9NO2S (±0.01 eV)

| isomer | relative enthalpy (eV) |
| --- | --- |
| CC(=O)O[N@@]1C[C@H]1c1cccs1 | 0.000 |
| CC(=O)O[N@@]1C[C@@H]1c1cccs1 | 0.004 |

C10H16O3S (±0.01 eV)

| isomer | relative enthalpy (eV) |
| --- | --- |
| C=C[C@@H](OC/C=C\CC(C)=O)[S@](C)=O | 0.000 |
| C=C[C@@H](OC/C=C/CC(C)=O)[S@](C)=O | 0.123 |
| C=C[C@@H](OC/C=C/CC(C)=O)[S@@](C)=O | 0.136 |
| C=C[C@@H](OC/C=C\CC(C)=O)[S@@](C)=O | 0.181 |

C11H8N4O2S (±0.012 eV)

| isomer | relative enthalpy (eV) |
| --- | --- |
| O/N=C\c1cc2c[nH]cc2c(Sc2ccno2)n1 | 0.000 |
| O/N=C/c1cc2c[nH]cc2c(Sc2ccno2)n1 | 0.010 |

C6H8FN (±0.016 eV)

| isomer | relative enthalpy (eV) |
| --- | --- |
| C=C/N=C/C=C/CF | 0.000 |
| C#C[C@@]1(F)CCNC1 | 0.392 |
| CC#CC/C(F)=N\C | 0.393 |
| C#CC/C(CF)=N\C | 0.880 |